Boat cut from germanium, Ge27H38, heated, 1.5 ps at each temperature, calculated

| temperature (K) | bonds left from before heating | pieces | outcome |
| --- | --- | --- | --- |
| 300 | 100% | 1 | holds its shape |
| 700 | 100% | 1 | holds its shape |
| 1100 | 100% | 1 | holds its shape |
| 1600 | 100% | 1 | bends but holds |
| 2200 | 93% | 2 | loses a piece |

Pieces at the end of 2200 K: Ge19H28 and Ge8H10

* * *

Starfish cut from zinc oxide, Zn10O10

Root-mean-square spreads of the atoms along three axes (Å): as cut 2.9 × 2.5 × 1.1, relaxed 3.6 × 2.7 × 0.4

Energy released: 10.8 eV, ±2%

As cut (Å):
Zn (-4.51, -0.04, 0.02); O (-3.45, 1.16, 1.13); Zn (-2.25, 0.03, 2.25); O (-1.16, -1.14, 1.15); O (-1.16, 1.11, 3.42); O (-1.15, 3.39, 1.13); Zn (0.01, 0.01, -0.01); Zn (0.01, 2.27, 2.30); Zn (0.01, 4.54, -0.00); O (1.14, -1.15, -1.15); O (1.17, 1.14, 1.11); Zn (2.28, -2.29, -0.02); Zn (2.28, 0.00, 2.28); Zn (2.29, 2.27, -0.02); O (3.43, -1.16, 1.14); O (3.40, 3.40, 1.15); Zn (4.52, -2.25, 2.29); Zn (4.56, 4.54, -0.04); O (5.73, -3.43, 1.14); O (5.67, 5.69, 1.13)

Relaxed (Å):
Zn -5.47 -0.83 -1.97
O -4.99 -0.28 -0.34
Zn -3.54 0.61 0.14
O -1.64 0.50 0.33
O -3.10 2.32 1.00
O 0.39 3.11 1.02
Zn -0.43 -0.77 0.64
Zn -1.22 2.34 0.83
Zn 0.98 4.96 1.21
O 0.86 -1.89 0.94
O 2.96 0.78 1.39
Zn 2.45 -1.07 1.27
Zn 4.81 0.37 1.75
Zn 2.13 2.38 1.28
O 4.28 -1.54 1.63
O 2.79 4.18 1.47
Zn 5.17 -3.03 1.79
Zn 4.36 4.88 1.84
O 6.09 -4.54 1.95
O 5.93 5.61 2.22

* * *

Table cut from calcium oxide, Ca17O17

Root-mean-square spreads of the atoms along three axes (Å): as cut 4.0 × 3.0 × 2.4, relaxed 2.5 × 2.0 × 1.8

Energy released: 32.7 eV, ±2%

As cut (Å):
O -4.77 -2.35 -4.72
Ca -4.71 -2.38 -2.37
O -4.74 4.69 -7.03
Ca -4.72 4.70 -4.71
O -4.69 4.70 -2.35
Ca -2.35 -2.33 -4.72
O -2.33 -2.32 -2.33
Ca -2.36 -2.35 -0.01
O -2.38 0.00 0.01
Ca -2.32 2.35 0.01
Ca -2.33 4.71 -7.06
O -2.34 4.71 -4.69
Ca -2.34 4.69 -2.36
O -2.38 4.68 -0.01
O -0.00 -2.37 0.04
Ca 0.01 -0.03 -0.01
O -0.02 2.37 0.00
Ca -0.00 4.71 -0.05
Ca 2.35 -2.35 0.02
O 2.35 -0.01 -0.04
Ca 2.35 2.34 0.04
O 2.35 4.71 -0.02
O 4.73 -4.69 -7.05
Ca 4.67 -4.67 -4.65
O 4.72 -4.69 -2.36
Ca 4.67 -2.33 -7.06
O 4.70 -2.35 -4.71
Ca 4.68 -2.37 -2.40
O 4.71 -2.32 0.01
Ca 4.68 -0.01 -0.01
O 4.67 2.35 -0.02
Ca 4.70 4.70 -4.67
O 4.72 4.67 -2.34
Ca 4.73 4.69 -0.05

Relaxed (Å):
O (-1.00, 0.17, -4.97); Ca (-1.27, 0.02, -2.62); O (1.91, 1.64, -5.46); Ca (0.00, 1.97, -4.18); O (-1.28, 2.38, -2.40); Ca (-1.74, -1.88, -5.07); O (-1.29, -2.25, -2.90); Ca (-1.60, -2.28, -0.68); O (-2.05, -0.10, -0.48); Ca (-2.44, 2.16, -0.46); Ca (2.18, 3.64, -5.65); O (0.98, 4.28, -4.06); Ca (-1.10, 4.53, -2.25); O (-2.32, 4.45, -0.47); O (0.11, -1.94, 0.45); Ca (-0.21, 0.10, 1.13); O (-0.68, 2.29, 0.89); Ca (-0.68, 4.42, 0.86); Ca (1.88, -1.40, -0.77); O (1.94, 0.63, 0.42); Ca (0.85, 2.10, -0.92); O (0.68, 4.56, -0.87); O (0.10, -2.53, -5.76); Ca (0.92, -2.80, -3.68); O (2.36, -3.14, -2.09); Ca (1.11, -0.59, -5.86); O (2.68, -1.33, -4.48); Ca (4.00, -2.25, -3.02); O (4.02, -0.47, -1.77); Ca (3.84, 1.17, -0.42); O (3.09, 2.62, -1.93); Ca (2.87, 0.67, -3.42); O (0.89, 0.45, -2.50); Ca (2.27, 4.55, -2.25)

* * *

Tree cut from cubic boron nitride, B12H32N12, heated, 1.5 ps at each temperature

| temperature (K) | bonds left from before heating | pieces | outcome |
| --- | --- | --- | --- |
| 300 | 100% | 1 | holds its shape |
| 700 | 100% | 1 | holds its shape |
| 1100 | 100% | 1 | holds its shape |
| 1600 | 100% | 1 | holds its shape |
| 2200 | 86% | 3 | loses a piece |

Pieces at the end of 2200 K: B10H22N8 and 2 BH5N2